Electron affinities of radicals, computed (gas phase, 298.15 K, machine-learned potential, ±0.02 eV)

radical: anion | electron affinity (eV)
- [O]OCC=CCCl: [O-]OCC=CCCl | 1.659
- C=CC1C[C](C(=O)O)CO1: C=CC1C[C-](C(=O)O)CO1 | 1.818
- O=C(OCCl)[C](O)CO: O=C(OCCl)[C-](O)CO | 1.985
- [NH]c1ccc2ccc(C=O)nc2c1: [NH-]c1ccc2ccc(C=O)nc2c1 | 2.415
- [O]Cc1ncccc1[N+](=O)[O-]: O=[N+]([O-])c1cccnc1C[O-] | 2.435
- [O]CC(O)C(=O)OCCl: O=C(OCCl)C(O)C[O-] | 2.910
- [O]C(CO)C(=O)OCCl: O=C(OCCl)C([O-])CO | 3.109
- CSCC=Cc1cccc(C([NH])=O)c1: CSCC=Cc1cccc(C([NH-])=O)c1 | 3.171
- CCC[N]C(=O)CO[N+](=O)[O-]: CCC[N-]C(=O)CO[N+](=O)[O-] | 3.277
- CC(C)(C)C(CO)[N]C(=O)c1ccccc1: CC(C)(C)C(CO)[N-]C(=O)c1ccccc1 | 3.319
- C=CC1CC(C([O])=O)CO1: C=CC1CC(C(=O)[O-])CO1 | 3.648
- [O]C(=O)c1ccnc(-c2ccccc2)c1: O=C([O-])c1ccnc(-c2ccccc2)c1 | 3.986